# Geometry and vibrations (calculated, gas phase, Å, at the energy minimum)

## O=C[C@@H](OC(F)F)n1ncnc1Cn1cncn1, C8H8F2N6O2

26
O=C[C@@H](OC(F)F)n1ncnc1Cn1cncn1
O 2.657 1.864 1.972
C 1.663 1.209 1.828
C 1.017 0.980 0.460
O 1.727 1.557 -0.602
C 2.954 1.009 -0.884
F 3.673 1.957 -1.483
F 2.798 0.001 -1.777
N 0.803 -0.437 0.298
N 1.656 -1.322 0.876
C 1.229 -2.476 0.402
N 0.170 -2.390 -0.449
C -0.064 -1.096 -0.498
C -1.125 -0.439 -1.315
N -2.293 -0.109 -0.525
C -3.499 -0.699 -0.491
N -4.272 -0.118 0.406
C -3.461 0.844 0.913
N -2.249 0.891 0.385
H 1.115 0.757 2.668
H 0.040 1.466 0.462
H 3.476 0.624 -0.012
H 1.693 -3.406 0.676
H -1.428 -1.137 -2.090
H -0.751 0.471 -1.781
H -3.761 -1.528 -1.126
H -3.766 1.529 1.684

Harmonic vibrations (cm^-1): 24, 39, 47, 56, 70, 82, 103, 122, 169, 196, 210, 259, 302, 353, 361, 388, 450, 487, 568, 640, 650, 680, 684, 689, 727, 771, 818, 835, 870, 911, 912, 913, 958, 969, 987, 1012, 1035, 1086, 1100, 1125, 1170, 1189, 1193, 1202, 1215, 1242, 1300, 1310, 1312, 1349, 1370, 1381, 1383, 1393, 1399, 1419, 1429, 1447, 1481, 1490, 1520, 1551, 1576, 1804, 2994, 3086, 3088, 3156, 3158, 3268, 3274, 3277
Zero-point energy: 485.0 kJ/mol
Entropy at 298.15 K (vibrations below 60 cm^-1 counted as 60): 533.0 J/(mol K)
Rotational constants (GHz): 0.724, 0.276, 0.255

## Nc1ccc2ccc(S(=O)(=O)[C@@H]3CCC[C@@H]3C(=O)O)cc2n1, C15H16N2O4S

38
Nc1ccc2ccc(S(=O)(=O)[C@@H]3CCC[C@@H]3C(=O)O)cc2n1
N 3.818 -3.900 0.782
C 3.397 -2.593 0.710
C 4.307 -1.599 0.233
C 3.873 -0.316 0.112
C 2.531 0.004 0.450
C 2.008 1.313 0.350
C 0.703 1.574 0.681
C -0.108 0.509 1.126
S -1.791 0.833 1.551
O -2.189 -0.138 2.528
O -1.909 2.237 1.826
C -2.799 0.486 0.101
C -2.606 -0.937 -0.436
C -1.628 -0.827 -1.627
C -1.457 0.677 -1.921
C -2.580 1.363 -1.145
C -2.372 2.835 -0.893
O -1.343 3.435 -1.059
O -3.511 3.422 -0.488
C 0.373 -0.773 1.259
C 1.712 -1.054 0.909
N 2.155 -2.337 1.040
H 3.216 -4.500 1.320
H 4.801 -4.058 0.905
H 5.318 -1.879 -0.028
H 4.535 0.463 -0.242
H 2.653 2.111 0.009
H 0.285 2.566 0.603
H -3.788 0.642 0.536
H -3.577 -1.299 -0.775
H -2.270 -1.620 0.341
H -0.669 -1.284 -1.392
H -2.030 -1.352 -2.491
H -0.497 1.043 -1.565
H -1.514 0.907 -2.983
H -3.516 1.282 -1.705
H -3.288 4.334 -0.267
H -0.247 -1.569 1.644

Harmonic vibrations (cm^-1): 14, 44, 58, 90, 95, 113, 119, 133, 142, 148, 202, 238, 248, 268, 282, 302, 310, 363, 385, 409, 413, 439, 464, 469, 484, 497, 528, 529, 549, 589, 622, 630, 640, 657, 688, 701, 734, 756, 778, 783, 790, 793, 817, 857, 870, 906, 928, 940, 958, 967, 980, 985, 993, 1011, 1035, 1078, 1091, 1124, 1136, 1151, 1160, 1166, 1176, 1186, 1224, 1226, 1227, 1272, 1272, 1292, 1294, 1301, 1318, 1338, 1348, 1358, 1363, 1370, 1387, 1425, 1428, 1460, 1494, 1496, 1506, 1524, 1547, 1609, 1637, 1656, 1673, 1813, 3041, 3063, 3071, 3078, 3085, 3108, 3126, 3137, 3181, 3182, 3198, 3212, 3227, 3586, 3708, 3774
Zero-point energy: 787.4 kJ/mol
Entropy at 298.15 K (vibrations below 60 cm^-1 counted as 60): 587.5 J/(mol K)
Rotational constants (GHz): 0.553, 0.167, 0.159

## N#Cc1ccc(OC(=O)c2cccc(O)c2O)cc1, C14H9NO4

28
N#Cc1ccc(OC(=O)c2cccc(O)c2O)cc1
N 5.466 -4.272 -1.381
C 4.635 -3.493 -1.177
C 3.606 -2.526 -0.925
C 3.046 -2.425 0.351
C 2.055 -1.490 0.601
C 1.634 -0.668 -0.434
O 0.695 0.333 -0.212
C -0.546 -0.046 0.168
O -0.858 -1.213 0.302
C -1.449 1.086 0.381
C -1.033 2.419 0.230
C -1.930 3.447 0.438
C -3.253 3.169 0.796
C -3.673 1.863 0.947
O -4.954 1.591 1.293
C -2.772 0.809 0.743
O -3.276 -0.430 0.915
C 2.179 -0.753 -1.705
C 3.174 -1.687 -1.952
H 3.390 -3.079 1.139
H 1.610 -1.401 1.580
H -0.011 2.622 -0.047
H -1.613 4.472 0.323
H -3.967 3.964 0.958
H -5.043 0.632 1.341
H -2.553 -1.064 0.744
H 1.826 -0.091 -2.481
H 3.614 -1.771 -2.935

Harmonic vibrations (cm^-1): 21, 28, 44, 76, 112, 130, 152, 179, 216, 239, 298, 305, 359, 403, 414, 427, 453, 465, 478, 501, 503, 546, 555, 577, 592, 642, 655, 714, 723, 727, 742, 763, 807, 823, 836, 840, 859, 889, 920, 965, 976, 982, 984, 1038, 1086, 1121, 1158, 1186, 1189, 1217, 1240, 1247, 1267, 1308, 1312, 1331, 1342, 1408, 1426, 1441, 1515, 1527, 1545, 1630, 1654, 1656, 1671, 1742, 2283, 3200, 3208, 3210, 3213, 3221, 3225, 3229, 3523, 3784
Zero-point energy: 534.0 kJ/mol
Entropy at 298.15 K (vibrations below 60 cm^-1 counted as 60): 523.8 J/(mol K)
Rotational constants (GHz): 1.415, 0.148, 0.139

## COc1ccc(/C=N\OC(=O)C[N+](=O)[O-])cc1, C10H10N2O5

27
COc1ccc(/C=N\OC(=O)C[N+](=O)[O-])cc1
C -2.259 2.776 3.615
O -2.823 2.659 2.319
C -2.171 1.882 1.428
C -0.986 1.198 1.697
C -0.387 0.423 0.710
C -0.960 0.316 -0.562
C -0.439 -0.456 -1.683
N 0.608 -1.175 -1.862
O 1.414 -1.221 -0.696
C 2.558 -1.930 -0.877
O 3.318 -2.052 0.033
C 2.766 -2.512 -2.260
N 4.072 -3.224 -2.256
O 5.059 -2.565 -2.534
O 4.054 -4.409 -1.971
C -2.156 1.012 -0.808
C -2.756 1.785 0.163
H -1.261 3.212 3.570
H -2.919 3.436 4.166
H -2.214 1.806 4.111
H -0.517 1.258 2.666
H 0.527 -0.094 0.942
H -1.041 -0.434 -2.585
H 2.811 -1.729 -3.009
H 1.990 -3.229 -2.503
H -2.616 0.943 -1.786
H -3.672 2.323 -0.030

Harmonic vibrations (cm^-1): 18, 32, 60, 61, 70, 89, 124, 147, 161, 190, 208, 244, 304, 307, 395, 422, 470, 484, 502, 531, 542, 554, 584, 636, 655, 704, 739, 760, 830, 832, 848, 863, 908, 943, 972, 977, 980, 987, 1011, 1029, 1076, 1142, 1182, 1202, 1207, 1213, 1215, 1226, 1307, 1335, 1346, 1371, 1386, 1414, 1442, 1455, 1482, 1509, 1516, 1553, 1619, 1626, 1655, 1683, 1849, 3031, 3103, 3129, 3157, 3167, 3180, 3200, 3213, 3223, 3262
Zero-point energy: 525.4 kJ/mol
Entropy at 298.15 K (vibrations below 60 cm^-1 counted as 60): 537.1 J/(mol K)
Rotational constants (GHz): 1.507, 0.156, 0.145

## O=Cc1ccc([N+](=O)[O-])nn1, C5H3N3O3

14
O=Cc1ccc([N+](=O)[O-])nn1
O 1.069 2.897 1.773
C 1.238 1.706 1.872
C 0.620 0.735 0.922
C -0.195 1.168 -0.126
C -0.720 0.199 -0.947
C -0.363 -1.107 -0.623
N -0.889 -2.218 -1.460
O -0.565 -3.351 -1.180
O -1.622 -1.881 -2.382
N 0.410 -1.482 0.371
N 0.914 -0.541 1.163
H 1.853 1.251 2.661
H -0.385 2.222 -0.258
H -1.363 0.402 -1.787

Harmonic vibrations (cm^-1): 4, 73, 151, 167, 273, 279, 352, 407, 467, 504, 551, 641, 714, 715, 785, 827, 874, 880, 1015, 1029, 1054, 1092, 1172, 1184, 1243, 1367, 1376, 1410, 1448, 1597, 1610, 1643, 1766, 3012, 3219, 3248
Zero-point energy: 228.2 kJ/mol
Entropy at 298.15 K (vibrations below 60 cm^-1 counted as 60): 393.1 J/(mol K)
Rotational constants (GHz): 3.861, 0.618, 0.533